Conformers, calculated (gas phase, atoms numbered as in the SMILES, hydrogens last, ±0.4 kJ/mol)

CC(C)c1ccc(P(C)C)cc1NC(=O)c1scnc1CO:

conformer,shape,relative energy (kJ/mol)
1,C1-C2-C4-C5 -22°; C6-C7-P8-C9 -176°; C11-C12-N13-C14 -35°; C12-N13-C14-O15 1°; N13-C14-C16-S17 -160°; hydrogen bond N13-H···O22 1.94 Å,0.00
2,C1-C2-C4-C5 -64°; C6-C7-P8-C9 -52°; C11-C12-N13-C14 118°; C12-N13-C14-O15 6°; N13-C14-C16-S17 165°; hydrogen bond N13-H···O22 1.92 Å,1.92
3,C1-C2-C4-C5 -19°; C6-C7-P8-C9 26°; C11-C12-N13-C14 -17°; C12-N13-C14-O15 -2°; N13-C14-C16-S17 159°; hydrogen bond N13-H···O22 2.03 Å,2.48
4,C1-C2-C4-C5 -103°; C6-C7-P8-C9 134°; C11-C12-N13-C14 18°; C12-N13-C14-O15 -6°; N13-C14-C16-S17 -20°; hydrogen bond O22-H···O15 1.95 Å,4.15
5,C1-C2-C4-C5 -63°; C6-C7-P8-C9 131°; C11-C12-N13-C14 114°; C12-N13-C14-O15 4°; N13-C14-C16-S17 -18°; hydrogen bond O22-H···O15 1.93 Å,7.06

C[C@H](CC(F)(F)F)OC(=O)CC1CCC1:

conformer,shape,relative energy (kJ/mol)
1,C1-C2-C3-C4 168°; C2-C3-C4-F5 65°; C1-C2-O8-C9 -87°; C2-O8-C9-O10 2°; O8-C9-C11-C12 -179°,0.00
2,C1-C2-C3-C4 65°; C2-C3-C4-F5 170°; C1-C2-O8-C9 -157°; C2-O8-C9-O10 -1°; O8-C9-C11-C12 -175°,1.01
3,C1-C2-C3-C4 67°; C2-C3-C4-F5 171°; C1-C2-O8-C9 -81°; C2-O8-C9-O10 -2°; O8-C9-C11-C12 176°,1.88
4,C1-C2-C3-C4 168°; C2-C3-C4-F5 64°; C1-C2-O8-C9 -82°; C2-O8-C9-O10 2°; O8-C9-C11-C12 -32°,2.51
5,C1-C2-C3-C4 168°; C2-C3-C4-F5 64°; C1-C2-O8-C9 -84°; C2-O8-C9-O10 1°; O8-C9-C11-C12 176°,2.85

C#CCN(C)C(C)(C)OC(=O)c1sc(OC)nc1F:

conformer,shape,relative energy (kJ/mol)
1,C2-C3-N4-C5 -68°; C3-N4-C6-C7 176°; N4-C6-O9-C10 -179°; C6-O9-C10-O11 -1°; O9-C10-C12-S13 -180°,0.00
2,C2-C3-N4-C5 67°; C3-N4-C6-C7 -39°; N4-C6-O9-C10 -177°; C6-O9-C10-O11 0°; O9-C10-C12-S13 -176°,0.54
3,C2-C3-N4-C5 67°; C3-N4-C6-C7 -164°; N4-C6-O9-C10 -178°; C6-O9-C10-O11 0°; O9-C10-C12-S13 1°,0.77
4,C2-C3-N4-C5 -72°; C3-N4-C6-C7 -153°; N4-C6-O9-C10 -62°; C6-O9-C10-O11 -1°; O9-C10-C12-S13 0°,6.31